Calculated reaction energies (gas phase, 298.15 K, ±0.6 kcal/mol)

reaction: type | ΔH (kcal/mol)
NC1CCCC(Cl)NC1 + hydrogen chloride, Cl ⇌ NC1CCCCNC1 + chlorine, ClCl: reverse of the chlorination of a saturated carbon | 35.2
NC1CNCCCC1Cl + hydrogen chloride, Cl ⇌ NC1CCCCNC1 + chlorine, ClCl: reverse of the chlorination of a saturated carbon | 32.0